Enthalpies of homolysis of C=CC=CS (calculated, gas phase, 298.15 K, from a machine-learned potential, ±1.7 kJ/mol):

bond: radicals formed, enthalpy of homolysis (kJ/mol)
S-H: C=CC=C[S] + [H], 322
C-S: [CH]=CC=C + [SH], 367
C-H: C=[C]C=CS + [H], 409
C-H: C=C[C]=CS + [H], 430
C-H: C=CC=[C]S + [H], 441
C-H: [CH]=CC=CS + [H], 468
C-C: [CH]=C + [CH]=CS, 486